Tautomeric equilibria (calculated, gas phase, 298.15 K, ±0.03 eV):

| tautomer A | tautomer B | ΔH (A to B) (eV) | ΔG (A to B) (eV) | B at equilibrium (%) |
| --- | --- | --- | --- | --- |
| CS(=O)(=O)C(N)C(=O)NCc1ccccc1 | CS(=O)(=O)C(N)C(O)=NCc1ccccc1 | 0.593 | 0.595 | <1 |
| CS(=O)(=O)C(N)C(=O)NCc1ccccc1 | CS(=O)(=O)C(=N)C(O)NCc1ccccc1 | 1.290 | 1.275 | <1 |
| CS(=O)(=O)C(N)C(=O)NCc1ccccc1 | CS(=O)(=O)C(N)=C(O)NCc1ccccc1 | 0.673 | 0.691 | <1 |
| COc1cccc(S(=O)(=O)NCC(=O)O)c1 | COc1cccc(S(=O)(=O)NC=C(O)O)c1 | 0.835 | 0.847 | <1 |
| CC(=O)OC(CC(C)C)c1ccncc1 | C=C(O)OC(CC(C)C)c1ccncc1 | 1.133 | 1.164 | <1 |